# Electron affinities of radicals (computed, gas phase, 298.15 K, machine-learned potential, ±0.6 kcal/mol)

radical,anion,electron affinity (kcal/mol)
C=CCC#C[CH]C(N)=O,C=CCC#C[CH-]C(N)=O,42.7
[CH2]C(=O)c1ccc(C)c(CNc2nsnc2CC)c1,[CH2-]C(=O)c1ccc(C)c(CNc2nsnc2CC)c1,52.9
CCc1nsnc1[N]Cc1cc(C(C)=O)ccc1C,CCc1nsnc1[N-]Cc1cc(C(C)=O)ccc1C,59.0
C=CCC#CCC([NH])=O,C=CCC#CCC([NH-])=O,71.7